Distorted molecules: computed positions (Å), relaxed positions (Å), forces (eV/Å, ±0.009) and work on the way back, half of force times distance (eV); atoms in the order of the SMILES, hydrogens last

# C#CC/C=C\C(=C)B(O)O

19
positions, relaxed positions, forces, work
C -0.447 0.136 3.532 -0.447 0.136 3.532 0.016 0.002 0.030 0.000
C -0.923 0.149 2.424 -0.923 0.149 2.424 -0.011 0.008 -0.026 0.000
C -1.456 0.115 1.061 -1.456 0.115 1.061 0.048 -0.056 0.041 0.000
C -1.099 -1.172 0.365 -1.099 -1.172 0.365 -0.255 -0.273 0.274 0.000
C -0.328 -1.300 -0.722 -0.328 -1.300 -0.722 -0.561 -0.733 1.438 0.000
C 0.378 -0.224 -1.317 0.384 -0.232 -1.451 0.299 -0.189 -7.340 0.493
C 0.451 -0.297 -2.792 0.451 -0.297 -2.792 -0.117 0.321 4.129 0.000
B 1.220 0.885 -0.728 1.220 0.885 -0.728 0.440 0.652 1.179 0.000
O 1.632 1.958 -1.460 1.632 1.958 -1.460 -0.076 -0.096 -0.144 0.000
O 1.605 0.824 0.578 1.605 0.824 0.578 0.285 0.196 0.281 0.000
H -0.037 0.142 4.511 -0.037 0.142 4.511 -0.006 -0.002 -0.013 0.000
H -2.543 0.203 1.106 -2.543 0.203 1.106 -0.015 -0.009 -0.002 0.000
H -1.094 0.979 0.506 -1.094 0.979 0.506 0.011 0.016 -0.012 0.000
H -1.544 -2.063 0.788 -1.544 -2.063 0.788 -0.106 0.000 -0.007 0.000
H -0.229 -2.298 -1.136 -0.229 -2.298 -1.136 0.026 0.137 -0.112 0.000
H -0.024 -1.098 -3.347 -0.024 -1.098 -3.347 0.013 -0.034 0.169 0.000
H 0.980 0.457 -3.358 0.980 0.457 -3.358 0.000 0.051 0.125 0.000
H 2.182 2.545 -0.937 2.182 2.545 -0.937 0.001 -0.044 0.019 0.000
H 1.270 0.064 1.060 1.270 0.064 1.060 0.011 0.053 -0.029 0.000

Sum of the work: 0.493 eV. Energy above the relaxed shape: 0.539 eV

# FC(F)[C@@H]1C[C@H]1/C=C\[SiH3]

19
positions, relaxed positions, forces, work
F 1.731 0.372 2.276 1.731 0.372 2.276 -0.089 0.059 -0.005 0.000
C 0.804 1.351 2.097 0.804 1.351 2.097 0.505 -0.050 -0.395 0.000
F 0.463 1.804 3.335 0.463 1.804 3.335 -0.107 -0.140 -0.235 0.000
C -0.401 0.816 1.402 -0.401 0.816 1.402 -1.837 2.644 1.814 0.000
C -0.827 -0.597 1.628 -0.827 -0.597 1.628 -2.743 -0.665 2.269 0.000
C -0.530 -0.102 0.349 -0.225 -0.202 0.299 12.310 -4.071 -2.114 2.134
C -1.100 -0.106 -0.881 -1.100 -0.106 -0.881 -4.069 0.839 -2.605 0.000
C -0.746 -0.382 -2.145 -0.746 -0.382 -2.145 0.356 -0.069 0.357 0.000
Si 0.937 -0.935 -2.709 0.937 -0.935 -2.709 0.216 -0.034 0.175 0.000
H 1.286 2.171 1.568 1.286 2.171 1.568 0.013 0.016 0.006 0.000
H -1.173 1.559 1.257 -1.173 1.559 1.257 -0.240 0.364 0.913 0.000
H -0.217 -1.202 2.279 -0.217 -1.202 2.279 0.228 -0.241 -0.564 0.000
H -1.886 -0.797 1.654 -1.886 -0.797 1.654 -0.335 0.118 0.972 0.000
H 0.790 -0.536 0.133 0.790 -0.536 0.133 -3.263 1.072 0.380 0.000
H -2.118 0.215 -0.668 -2.118 0.215 -0.668 -0.853 0.120 -0.971 0.000
H -1.518 -0.271 -2.898 -1.518 -0.271 -2.898 -0.022 0.019 0.097 0.000
H 1.148 -2.374 -2.447 1.148 -2.374 -2.447 -0.023 0.013 -0.023 0.000
H 1.053 -0.700 -4.160 1.053 -0.700 -4.160 -0.043 0.012 -0.017 0.000
H 2.004 -0.184 -2.016 2.004 -0.184 -2.016 -0.005 -0.006 -0.056 0.000

Sum of the work: 2.134 eV. Energy above the relaxed shape: 2.527 eV